Computed enthalpies of isomers of C8H13ClOS (gas phase, 298.15 K, ±0.009 eV)

isomer: enthalpy above the lowest of these (eV)
C=C[C@H](COC)S/C=C/CCl: 0.019
C=C[C@H](COC)S/C=C\CCl: 0.000